Enthalpies of isomers of C9H11BrO3 (calculated, gas phase, 298.15 K, ±0.01 eV):

| isomer | ΔH relative to the lowest isomer listed (eV) |
| --- | --- |
| O[C@H](CBr)[C@H](O)Oc1ccccc1 | 0.048 |
| O[C@@H](CBr)[C@H](O)Oc1ccccc1 | 0.000 |